Calculated positions (Å) and forces (kcal/mol/Å, ±0.2), distorted molecules. Atoms in the order of the SMILES, hydrogens last

C=CC[C@@H](O)C(=O)Cc1cccs1:

Energy above the relaxed shape: 151.3 kcal/mol

25
positions, forces
C 2.012 -0.624 -0.054 116.7 -66.2 -139.0
C 1.902 0.587 -0.421 -49.5 63.8 82.4
C 1.257 1.679 0.388 -120.6 -122.7 -89.6
C 0.164 2.343 -0.392 -89.2 -17.4 -27.9
O 0.594 2.848 -1.584 55.1 59.3 36.5
C -1.027 1.384 -0.756 6.0 -42.1 -144.6
O -1.347 1.055 -2.037 44.1 53.1 146.4
C -1.749 0.702 0.311 -56.0 -10.7 -26.5
C -1.328 -0.691 0.407 12.3 -10.9 123.1
C -1.054 -1.680 -0.366 -9.0 -72.1 -63.2
C -0.760 -3.008 0.256 -9.2 -80.8 -493.3
C -0.649 -2.838 1.381 77.1 -82.2 482.4
S -1.115 -1.470 2.113 -15.5 99.6 4.9
H 1.719 -1.141 0.698 -56.5 -61.0 116.6
H 2.758 -1.300 -0.745 -46.3 35.6 35.6
H 2.411 0.939 -1.175 56.5 34.2 -97.0
H 1.842 2.348 0.679 121.0 126.1 61.2
H 0.694 1.258 1.139 -11.5 -24.2 57.6
H -0.518 3.015 0.257 36.6 3.6 -15.5
H 0.136 2.486 -2.291 -38.4 -29.6 -43.9
H -2.815 0.605 -0.064 19.8 16.5 18.8
H -1.657 1.190 1.254 -4.6 9.7 14.6
H -1.235 -1.556 -1.385 4.4 -0.6 -40.8
H -0.493 -4.049 -0.427 -19.2 78.0 49.1
H -0.275 -3.653 2.204 -24.0 40.7 -48.0

CO[C@@](O)(CCC(=O)O)c1ccco1:

Energy above the relaxed shape: 36.8 kcal/mol

26
positions, forces
C 1.429 -1.967 0.106 -55.4 5.7 29.9
O 0.167 -1.292 -0.244 44.4 -24.5 11.6
C 0.255 0.118 -0.026 -65.4 -38.9 -59.2
O 1.193 0.662 -0.810 47.0 32.1 -23.7
C -1.116 0.554 -0.436 -118.4 9.6 -6.6
C -1.819 -0.143 -1.712 13.9 0.6 67.1
C -1.203 0.222 -3.000 -18.0 -18.8 -25.6
O -0.166 0.820 -3.210 -17.4 -9.8 1.7
O -1.999 -0.265 -4.028 29.4 16.3 26.6
C 0.385 0.438 1.352 111.3 60.7 75.4
C 1.404 1.234 2.002 -68.6 -30.5 -36.3
C 1.045 1.117 3.367 93.1 36.5 28.0
C 0.180 0.163 3.540 -75.5 -29.1 -40.4
O -0.350 -0.184 2.260 0.2 -16.1 39.4
H 2.279 -1.506 -0.261 31.8 24.6 -28.8
H 1.357 -2.976 -0.205 -4.9 -18.5 -14.0
H 1.554 -1.989 1.181 -4.9 1.7 10.5
H 0.880 0.849 -1.732 -2.3 -9.9 26.0
H -1.234 1.644 -0.616 16.9 -11.4 5.8
H -1.940 0.372 0.415 48.3 3.0 -35.9
H -1.843 -1.237 -1.514 9.5 14.7 -14.7
H -2.882 0.126 -1.669 7.1 5.9 -9.0
H -1.441 -0.104 -4.786 -0.4 1.2 -19.6
H 2.211 1.799 1.570 -5.8 0.6 -3.6
H 1.640 1.524 4.191 -9.9 0.4 -8.6
H -0.335 -0.228 4.384 -6.0 -6.1 4.2